## Electron affinities of radicals, calculated (isolated molecules, 298.15 K, ±2 kJ/mol)

| radical | anion | electron affinity (kJ/mol) |
| --- | --- | --- |
| [NH]c1ccccc1 | [NH-]c1ccccc1 | 155.1 |
| C=CCNS(=O)(=O)[CH]N | C=CCNS(=O)(=O)[CH-]N | 157.3 |
| C=CCNS(=O)(=O)C[NH] | C=CCNS(=O)(=O)C[NH-] | 211.7 |
| O=NC([CH]C(=O)O)CF | O=NC([CH-]C(=O)O)CF | 247.2 |
| O=C[CH]C=NCF | O=C[CH-]C=NCF | 255.5 |
| C=CC[N]S(=O)(=O)CN | C=CC[N-]S(=O)(=O)CN | 302.8 |
| [O]C(=O)CC(CF)N=O | O=NC(CF)CC(=O)[O-] | 384.6 |